A distorted molecule: calculated positions (nm) and forces (kJ/mol/nm, ±9); atoms in the order of the SMILES, hydrogens last

C(=C/[C@@H]1C[C@@H]1Oc1ccccc1)/c1ccncc1:

Energy above the relaxed shape: 987.2 kJ/mol

33
positions, forces
C 0.1675 0.0162 0.1183 -1365 995 -5495
C 0.0790 0.0892 0.0465 -3244 988 -741
C 0.0428 0.0832 -0.1019 -424 3877 637
C 0.0334 0.2336 -0.1736 -1709 -3410 672
C -0.1075 0.1450 -0.1596 14682 3377 2476
O -0.1720 0.1946 -0.0703 -5492 3045 6153
C -0.2411 0.1044 0.0030 -5315 3485 1395
C -0.3589 0.1618 0.0712 1804 -6023 2255
C -0.4349 0.0575 0.1624 -2297 8098 -1762
C -0.4354 -0.0732 0.1418 5463 -1127 -2442
C -0.3180 -0.1210 0.0608 -2707 3803 -61
C -0.2420 -0.0273 -0.0202 157 -5445 1413
C 0.2522 -0.0792 0.0534 4096 -972 -71
C 0.3402 -0.0483 -0.0581 -1560 1403 -2535
C 0.4362 -0.1408 -0.1383 -11122 1649 12739
N 0.4488 -0.2405 -0.0695 2016 -9837 3284
C 0.3808 -0.2925 0.0436 -1283 4471 2001
C 0.2897 -0.1970 0.1249 2970 -1794 -6338
H 0.1553 0.0230 0.2152 23 15 4697
H -0.0038 0.1526 0.0976 1817 -913 -235
H 0.1053 0.0171 -0.1533 239 -1016 -1232
H 0.0497 0.3241 -0.1140 -532 -601 6
H 0.0755 0.2376 -0.2713 290 -72 -551
H -0.1333 0.0990 -0.2334 -3584 -4921 -8030
H -0.3671 0.2643 0.0889 -264 1306 151
H -0.5269 0.1220 0.2092 2128 -2088 -523
H -0.4899 -0.1444 0.1899 -1628 -1487 1239
H -0.3237 -0.2226 0.0405 651 -1610 -541
H -0.1734 -0.0808 -0.0860 54 639 60
H 0.3180 0.0507 -0.1083 272 -838 755
H 0.4769 -0.0977 -0.2035 6502 4746 -9597
H 0.4021 -0.3842 0.1083 501 942 -2006
H 0.2477 -0.2323 0.2106 -1140 -684 2230